**Computed geometry (gas phase, Å, at the energy minimum)**

Oc1cccc(CN[C@H]2O[C@H]3C[C@H]4CCN[C@@H]4N[C@H]3CS2)c1, C16H23N3O2S

Rotational constants (GHz): 0.352, 0.298, 0.217

45
Oc1cccc(CN[C@H]2O[C@H]3C[C@H]4CCN[C@@H]4N[C@H]3CS2)c1
C -2.9540 -1.0184 -0.4445
H 0.6677 -0.5431 4.3014
S 1.0309 1.9120 2.4395
N -0.6991 0.8695 -2.4925
C -1.9620 -1.7695 1.6255
H -3.4124 -1.2237 -1.4024
H 2.8393 1.5944 -0.7821
C 2.2405 2.2601 1.1374
H 3.2517 2.1294 1.5244
C 1.2933 -0.3446 -2.0129
H 2.1066 3.3076 0.8705
H -0.5310 0.0678 -4.4415
C -2.5690 -2.0501 0.4085
C 2.1015 -1.0215 -0.9106
N 0.3195 -0.5625 3.3546
H -1.9946 1.6171 1.4442
H -2.7379 -3.0775 0.1150
H 2.2653 -0.1028 2.8871
H -1.6302 -2.5715 2.2710
H 3.1034 -1.2739 -1.2582
C -0.6701 -0.2895 -3.4229
C -1.0818 -0.1268 3.3209
C 0.1976 0.4969 -1.3897
H 3.1609 -0.2388 0.8204
C 2.0348 1.3663 -0.0738
H 1.6175 -1.9463 -0.5933
C -2.1650 0.5836 1.1714
O -2.9987 1.3346 -0.9309
C -1.7611 -0.4455 2.0144
H 1.9335 0.3323 -2.5901
H 1.0693 -1.5925 -3.8074
C 2.1930 -0.1077 0.3179
H -0.3669 -0.1477 -0.7086
H -1.5774 -0.6670 4.1283
C 1.2592 0.0733 2.4909
H -2.3287 1.2723 -1.6491
C -2.7266 0.3032 -0.0728
H -0.2732 1.6749 -2.9384
H -1.1915 0.9429 3.5261
O 1.1575 -0.4988 1.2165
C 0.4873 -1.2161 -2.9683
H -1.6226 -0.8152 -3.3850
N 0.7423 1.6515 -0.7072
H 0.0871 -2.0734 -2.4248
H 0.0939 1.9350 0.0212

Oc1cccc(CN[C@H]2O[C@H]3C[C@@H]4CCN[C@H]4N[C@@H]3CS2)c1, C16H23N3O2S

Rotational constants (GHz): 0.395, 0.143, 0.119

45
Oc1cccc(CN[C@H]2O[C@H]3C[C@@H]4CCN[C@H]4N[C@@H]3CS2)c1
H 0.7877 -2.6984 0.6326
C 0.0738 -0.2535 2.0860
N -0.3595 0.4813 3.2231
H 3.4293 0.5959 -1.5371
H 2.9575 -0.5742 0.4759
O 0.6747 0.6037 1.1341
C -4.3957 0.7490 0.7675
H 4.0220 -1.3262 -3.0608
C 2.4539 0.5681 -2.0341
H -5.7140 0.7677 -0.6091
C 2.5834 1.1938 -3.4196
H -1.0094 2.2264 2.1800
H 0.4426 0.9001 3.6768
H 2.4585 -2.8806 1.1800
N 3.1050 -1.2019 -3.4758
C -4.4026 -0.7526 2.6400
H 1.1771 -0.9837 -2.7634
C -3.2336 -0.1792 3.1171
H 0.5061 1.4197 -1.6385
S 1.2310 -1.5226 2.6711
C -4.9927 -0.2926 1.4648
H -2.7634 2.1255 0.6671
C 1.6517 -2.1624 1.0371
H -4.8642 -1.5674 3.1802
H -0.7856 -0.7493 1.6218
C 1.3832 1.0829 -1.0828
C -2.6377 0.8700 2.4129
H 3.2561 2.0491 -3.4329
C -3.2182 1.3258 1.2365
H -5.9045 -0.7438 1.0935
H -2.7653 -0.5468 4.0190
O -4.9108 1.2466 -0.3947
C -1.3649 1.5011 2.9166
C 0.9762 -0.0250 -0.1036
H 1.6082 1.5356 -3.7691
H 2.4319 -0.1277 -5.1566
H -1.5643 2.0361 3.8459
H 1.9495 -2.6043 -1.3064
H 4.0942 0.1996 -4.7006
C 2.0796 -1.0792 0.0629
N 2.4343 -1.7221 -1.2123
H 1.7437 1.9288 -0.4978
H 0.0749 -0.5411 -0.4667
C 2.2040 -0.8920 -2.3747
C 3.0966 0.0199 -4.3063

Oc1cccc(CN[C@H]2O[C@@H]3C[C@H]4CCN[C@H]4N[C@H]3CS2)c1, C16H23N3O2S

Rotational constants (GHz): 0.309, 0.260, 0.167

45
Oc1cccc(CN[C@H]2O[C@@H]3C[C@H]4CCN[C@H]4N[C@H]3CS2)c1
H -3.2385 0.6968 3.2782
C 0.8591 -0.0694 1.3336
N 0.7405 -1.0687 -2.7201
H -3.4617 -0.2454 1.8104
C -0.9073 -1.3971 2.6270
H 0.0569 0.3842 3.2671
O 2.2048 3.9832 -0.1289
H 2.3061 0.2562 -3.2779
C 1.6600 -1.7308 -1.8223
H 1.7431 -0.4826 1.8266
H -1.3147 1.0406 -2.6275
H -1.6279 -2.9648 1.5710
H -1.6407 0.7479 0.7913
H -0.3331 4.3060 -0.0052
H -1.0651 -2.7269 -1.1877
N -2.1998 -1.1368 3.2382
H 3.0931 3.6760 -0.3210
C -0.2755 -3.1935 -0.6000
C -0.3035 -0.0236 2.3191
C -0.9773 2.7056 -1.3085
H 0.8650 -2.8001 1.1748
H 2.7732 1.9264 -1.7285
H 0.7960 0.4000 -4.1757
H 1.1165 0.9335 0.9889
S 1.1872 -3.4766 -1.6243
O 1.7640 -1.0439 -0.6106
N -1.1474 -2.0956 1.3742
H -0.6122 -4.1805 -0.2803
H 0.5504 -1.6821 -3.4988
H 2.6853 -1.7548 -2.2093
H -2.0294 2.9205 -1.1822
H -0.2818 -1.9784 3.3184
C -2.7300 0.0641 2.5529
C 0.7767 1.3737 -2.2878
H -2.0488 -0.9254 4.2157
C -0.0381 3.4875 -0.6455
C 0.0603 -2.3196 0.5955
H -0.2284 -0.5068 -0.4821
C 1.3117 3.2050 -0.8082
C 0.5518 -0.9496 0.1406
C -1.5370 0.7764 1.8743
H -1.4553 1.8223 2.1671
C 1.7180 2.1539 -1.6258
C -0.5790 1.6546 -2.1254
C 1.2130 0.2386 -3.1811